Computed enthalpies of isomers of C11H13NO2S2 (gas phase, 298.15 K, from a machine-learned potential, ±0.7 kcal/mol):

isomer: enthalpy above the lowest of these (kcal/mol)
- C=C(C)CSSCc1ccc([N+](=O)[O-])cc1: 0.0
- C=CCCSSCc1ccc([N+](=O)[O-])cc1: 3.8
- O=[N+]([O-])c1ccc(CSSCC2CC2)cc1: 10.0